# Isomers (computed, isolated molecules, 298.15 K, ±0.013 eV)

## C14H17F3N2O4

| isomer | relative enthalpy (eV) |
| --- | --- |
| CCO[C@H]1NCC[C@]1(NC(=O)Oc1ccccc1)OC(F)(F)F | 0.000 |
| CCO[C@H]1NCC[C@@]1(NC(=O)Oc1ccccc1)OC(F)(F)F | 0.157 |

## C12H18N4S

| isomer | relative enthalpy (eV) |
| --- | --- |
| CCc1cnc(C[C@]23CC[C@H]2S[C@H](C)N3)nn1 | 0.000 |
| CCc1cnc(C[C@]23CC[C@H]2S[C@@H](C)N3)nn1 | 0.147 |
| CCc1cnc(C[C@]23CC[C@@H]2S[C@H](C)N3)nn1 | 1.194 |
| CCc1cnc(C[C@]23CC[C@@H]2S[C@@H](C)N3)nn1 | 1.194 |